## Conformers of CC(C)(C)[C@@H](O)CF, computed (isolated molecules, atoms numbered as in the SMILES, hydrogens last, ±0.1 kcal/mol)

conformer: shape | ΔE (kcal/mol)
1: C1-C2-C5-O6 177°; C2-C5-O6-H19 176°; C2-C5-C7-F8 -180° | 0.00
2: C1-C2-C5-O6 178°; C2-C5-O6-H19 81°; C2-C5-C7-F8 -72° | 1.29
3: C1-C2-C5-O6 172°; C2-C5-O6-H19 -78°; C2-C5-C7-F8 164° | 2.36
4: C1-C2-C5-O6 -62°; C2-C5-O6-H19 55°; C2-C5-C7-F8 69° | 3.26